A distorted molecule, calculated positions (Å), displacements from the relaxed shape (Å), forces (eV/Å, ±0.009) and work on the way back, half of force times distance (eV). Atoms in the order of the SMILES, hydrogens last

OB(O)C1=C[C@H]1Br

O1: at (-0.907, -0.810, 1.503); moved by (-0.015, 0.061, -0.080); force (2.971, -7.351, 10.838); work (0.680)
B2: at (-1.087, -0.107, 0.576); moved by (0.073, 0.093, 0.143); force (-6.589, 6.176, -9.872); work (0.659)
O3: at (-2.520, 0.227, 0.052); moved by (-0.084, 0.168, -0.016); force (3.663, -0.788, 1.855); work (0.235)
C4: at (0.002, 0.241, -0.341); moved by (-0.018, -0.026, 0.118); force (3.852, 4.564, -5.341); work (0.409)
C5: at (0.659, 1.198, -1.201); moved by (-0.122, 0.044, -0.150); force (-0.941, -6.540, 4.806); work (0.447)
C6: at (1.376, -0.139, -0.736); moved by (-0.034, -0.009, 0.061); force (-0.536, 0.470, -3.249); work (0.092)
Br7: at (2.657, -0.277, 0.696); moved by (-0.037, 0.039, 0.009); force (0.272, 0.105, 0.192); work (0.002)
H8: at (0.013, -1.053, 1.823); moved by (-0.036, -0.061, 0.083); force (-1.786, 0.558, -0.826); work (0.019)
H9: at (-3.103, -0.154, 0.716); moved by (-0.036, 0.127, 0.009); force (-0.173, 0.086, -0.131); work (-0.008)
H10: at (0.978, 2.162, -1.372); moved by (0.048, -0.007, -0.004); force (0.034, 1.905, -0.485); work (0.005)
H11: at (1.685, -0.815, -1.639); moved by (0.016, 0.048, -0.093); force (-0.766, 0.816, 2.213); work (0.089)

Sum of the work: 2.630 eV. Energy above the relaxed shape: 2.643 eV